Computed reaction thermochemistry (isolated molecules, 298.15 K, ±0.02 to 0.04 eV)

reaction	type	reaction enthalpy (eV)
COCNC(=O)NCN + water (O) = COCNC(=O)O + NCN	hydrolysis of the C(=O)-N bond	0.217
COCNC(=O)NCN + chlorine (ClCl) = COC(Cl)NC(=O)NCN + hydrogen chloride (Cl)	chlorination of a saturated carbon	-1.325
COCNC(=O)NCO + chlorine (ClCl) = COCNC(=O)NC(O)Cl + hydrogen chloride (Cl)	chlorination of a saturated carbon	-1.217
COCNC(=O)NCO + chlorine (ClCl) = O=C(NCO)NCOCCl + hydrogen chloride (Cl)	chlorination of a saturated carbon	-1.343
COCNC(=O)Nc1ccc(Cl)cc1 + chlorine (ClCl) = COCNC(=O)Nc1ccc(Cl)cc1Cl + hydrogen chloride (Cl)	chlorination of the aromatic ring	-1.248
COCNC(=O)Nc1ccc(Cl)cc1 + water (O) = COCNC(=O)O + Nc1ccc(Cl)cc1	hydrolysis of the C(=O)-N bond	0.024
COCNC(N)=O + chlorine (ClCl) = NC(=O)NCOCCl + hydrogen chloride (Cl)	chlorination of a saturated carbon	-1.352
COCNC(N)=O + water (O) = COCNC(=O)O + ammonia (N)	hydrolysis of the C(=O)-N bond	-0.021
CONC(=O)NB(O)O + water (O) = CON + O=C(O)NB(O)O	hydrolysis of the C(=O)-N bond	0.109
CONC(=O)NB(O)O + water (O) = CONC(=O)O + NB(O)O	hydrolysis of the C(=O)-N bond	0.413
CONC(=O)NBr + chlorine (ClCl) = O=C(NBr)NOCCl + hydrogen chloride (Cl)	chlorination of a saturated carbon	-1.327
CONC(=O)NBr + water (O) = CON + O=C(O)NBr	hydrolysis of the C(=O)-N bond	0.153
CONC(=O)NC(F)(F)F + water (O) = CONC(=O)O + NC(F)(F)F	hydrolysis of the C(=O)-N bond	-0.077
CONC(=O)NC(F)(F)F + water (O) = CON + O=C(O)NC(F)(F)F	hydrolysis of the C(=O)-N bond	0.120
CONC(N)=O + water (O) = CONC(=O)O + ammonia (N)	hydrolysis of the C(=O)-N bond	0.155
CONC(N)=O + water (O) = CON + NC(=O)O	hydrolysis of the C(=O)-N bond	0.093
COc1ccc(NC(=O)Nc2ccccc2)cc1 + chlorine (ClCl) = COc1ccc(NC(=O)Nc2ccccc2)cc1Cl + hydrogen chloride (Cl)	chlorination of the aromatic ring	-1.174
COc1ccc(NC(=O)Nc2ccccc2)cc1 + water (O) = COc1ccc(N)cc1 + O=C(O)Nc1ccccc1	hydrolysis of the C(=O)-N bond	0.035
CP(C)NC(=O)NCO + chlorine (ClCl) = CP(C)NC(=O)NC(O)Cl + hydrogen chloride (Cl)	chlorination of a saturated carbon	-1.407
CP(C)NC(=O)NCO + chlorine (ClCl) = CP(CCl)NC(=O)NCO + hydrogen chloride (Cl)	chlorination of a saturated carbon	-1.084
CP(C)NC(=O)NN + chlorine (ClCl) = CP(CCl)NC(=O)NN + hydrogen chloride (Cl)	chlorination of a saturated carbon	-1.142
CP(C)NC(=O)NN + water (O) = CP(C)NC(=O)O + hydrazine (NN)	hydrolysis of the C(=O)-N bond	0.244
CP(C)NC(=O)N[N+](=O)[O-] + chlorine (ClCl) = CP(CCl)NC(=O)N[N+](=O)[O-] + hydrogen chloride (Cl)	chlorination of a saturated carbon	-1.090
CP(C)NC(=O)N[N+](=O)[O-] + water (O) = CP(C)N + O=C(O)N[N+](=O)[O-]	hydrolysis of the C(=O)-N bond	0.330